**Conformers, calculated (gas phase, atoms numbered as in the SMILES, hydrogens last, ±0.1 kcal/mol)**

**COC(=O)[C@@H]1C[C@@H](SC)CN[C@H]([Si](C)(C)C)[C@H]1N**

conformer,shape,energy above the lowest (kcal/mol)
1,C1-O2-C3-O4 -2°; O2-C3-C5-C6 -26°; C6-C7-S8-C9 56°; N11-C12-Si13-C14 -173°; C12-C17-N18-H43 67°,0.00
2,C1-O2-C3-O4 5°; O2-C3-C5-C6 -126°; C6-C7-S8-C9 -71°; N11-C12-Si13-C14 70°; C12-C17-N18-H43 60°,0.19
3,C1-O2-C3-O4 1°; O2-C3-C5-C6 55°; C6-C7-S8-C9 -178°; N11-C12-Si13-C14 45°; C12-C17-N18-H43 70°,0.62
4,C1-O2-C3-O4 -2°; O2-C3-C5-C6 -87°; C6-C7-S8-C9 -176°; N11-C12-Si13-C14 50°; C12-C17-N18-H43 -174°,0.89
5,C1-O2-C3-O4 -4°; O2-C3-C5-C6 60°; C6-C7-S8-C9 -177°; N11-C12-Si13-C14 -51°; C12-C17-N18-H43 65°,1.69

**COC(=O)[C@@H]1C[C@@H]([Si](C)(C)C)N(C)[C@@H]2CCCN[C@@H]2S1**

conformer,shape,energy above the lowest (kcal/mol)
1,C1-O2-C3-O4 2°; O2-C3-C5-C6 -141°; C6-C7-Si8-C9 49°; N12 on C14 axial; S20 on C19 equatorial,0.00
2,C1-O2-C3-O4 -2°; O2-C3-C5-C6 72°; C6-C7-Si8-C9 -71°; N12 on C14 axial; S20 on C19 equatorial,0.10
3,C1-O2-C3-O4 3°; O2-C3-C5-C6 -137°; C6-C7-Si8-C9 66°; N12 on C14 equatorial; S20 on C19 axial,2.20
4,C1-O2-C3-O4 -2°; O2-C3-C5-C6 70°; C6-C7-Si8-C9 66°; N12 on C14 equatorial; S20 on C19 axial,2.47
5,C1-O2-C3-O4 3°; O2-C3-C5-C6 -158°; C6-C7-Si8-C9 -34°; N12 on C14 equatorial; S20 on C19 axial,2.92

**COC(=O)[C@@H]1C[C@H]([Si](C)(C)C)N(C)[C@@H]2CCCN[C@@H]2S1**

conformer,shape,energy above the lowest (kcal/mol)
1,C1-O2-C3-O4 3°; O2-C3-C5-C6 -146°; C6-C7-Si8-C9 -51°; N12 on C14 equatorial; S20 on C19 axial,0.00
2,C1-O2-C3-O4 -1°; O2-C3-C5-C6 71°; C6-C7-Si8-C9 66°; N12 on C14 equatorial; S20 on C19 axial,0.14
3,C1-O2-C3-O4 3°; O2-C3-C5-C6 -150°; C6-C7-Si8-C9 175°; N12 on C14 equatorial; S20 on C19 axial,1.61
4,C1-O2-C3-O4 -1°; O2-C3-C5-C6 -83°; C6-C7-Si8-C9 172°; N12 on C14 equatorial; S20 on C19 axial,2.12
5,C1-O2-C3-O4 3°; O2-C3-C5-C6 -142°; C6-C7-Si8-C9 73°; N12 on C14 axial; S20 on C19 equatorial,2.20